# Tautomeric equilibria (computed, gas phase, 298.15 K, machine-learned potential, ±1.7 kJ/mol)

tautomer A: tautomer B; ΔH (A to B) (kJ/mol); ΔG (A to B) (kJ/mol)
- COC(O)=C(C)O: COC(O)C(C)=O; -55.2; -55.5
- C=C(O)C(O)OC: COC(O)C(C)=O; -48.0; -51.7
- COC(=O)C(C)O: COC(O)C(C)=O; 56.8; 55.2
- COCC(=O)C(O)CF: COCC(O)C(=O)CF; 5.4; 5.5
- COCC(O)C(O)=CF: COCC(O)C(=O)CF; -37.6; -38.3
- COCC(O)=C(O)CF: COCC(O)C(=O)CF; -29.4; -29.6
- COC=C(O)C(O)CF: COCC(O)C(=O)CF; -27.9; -27.1
- CS(=O)(=O)CC(O)=CO: CS(=O)(=O)CC(=O)CO; -28.4; -28.5
- CS(=O)(=O)C=C(O)CO: CS(=O)(=O)CC(=O)CO; -24.7; -24.7
- CS(=O)(=O)CC(O)C=O: CS(=O)(=O)CC(=O)CO; -12.2; -11.3
- CS(=O)CC(O)C(=O)S: CS(=O)CC(=O)C(O)S; 27.4; 29.2
- CS(=O)C=C(O)C(O)S: CS(=O)CC(=O)C(O)S; -27.2; -24.0
- CS(=O)CC(O)=C(O)S: CS(=O)CC(=O)C(O)S; -17.4; -16.5
- CS(=O)CC(O)C(O)=S: CS(=O)CC(=O)C(O)S; 16.5; 14.9
- CSC(O)=C(C)O: CSC(O)C(C)=O; -35.7; -36.4
- C=C(O)C(O)SC: CSC(O)C(C)=O; -55.4; -58.3
- CSC(=O)C(C)O: CSC(O)C(C)=O; 23.8; 22.4
- N#CC(O)C(O)=CCF: N#CC(O)C(=O)CCF; -44.3; -44.7
- N#CC(=O)C(O)CCF: N#CC(O)C(=O)CCF; -10.3; -11.9
- N#CC(O)=C(O)CCF: N#CC(O)C(=O)CCF; -10.0; -12.3